# Heats of reaction, calculated (gas phase, 298.15 K, ±0.02 eV)

reaction: heat of reaction (eV), ΔG (eV), log10 K
N=C(O)CC1CCC1 + hydrogen ([H][H]) -> CCC(C)CC(=N)O: -1.527, -1.205, 20.4
N=C(O)CC1CCC1 + chlorine (ClCl) -> N=C(O)CC1CCC1Cl + hydrogen chloride (Cl): -1.362, -1.319, 22.3